# Tautomers (computed, gas phase, 298.15 K, machine-learned potential, ±1.5 kJ/mol)

| tautomer A | tautomer B | ΔH (A to B) (kJ/mol) | ΔG (A to B) (kJ/mol) |
| --- | --- | --- | --- |
| OC=C(O)CO | O=C(CO)CO | -36 | -37 |
| OC=C(O)CO | O=CC(O)CO | -26 | -25 |
| OCC=C(O)CC1CO1 | OCCC(O)=CC1CO1 | -12 | -10 |
| OCC=C(O)CC1CO1 | O=C(CCO)CC1CO1 | -41 | -43 |
| OCCC=C(O)CS | OCCCC(O)C=S | 22 | 25 |
| OCCC=C(O)CS | OCCCC(O)=CS | 5 | 8 |
| OCCC=C(O)CS | O=C(CS)CCCO | -29 | -28 |
| OCCCC(O)=CBr | OCCC=C(O)CBr | -4 | -3 |
| OCCCC(O)=CBr | O=C(CBr)CCCO | -33 | -33 |
| C#CCC=C=CCC=O | C#CCC=C=CC=CO | 10 | 13 |
| C=C=CCC(N)=O | C=C=CC=C(N)O | 69 | 73 |
| C=C=CCC(N)=O | C=C=CCC(=N)O | 43 | 47 |
| C=C=CCCC(=O)O | C=C=CCC=C(O)O | 104 | 105 |
| C=C=CCCC(C)=O | C=C=CCCC(=C)O | 52 | 55 |
| C=C=CCCC(C)=O | C=C=CCC=C(C)O | 43 | 47 |